# Calculated enthalpies of homolysis (isolated molecules, 298.15 K, some bonds left out, ±0.5 kcal/mol)

## CSc1nc(NC(C)=O)c[nH]1

| bond | radicals formed | enthalpy of homolysis (kcal/mol) |
| --- | --- | --- |
| C-S | [CH3] + CC(=O)Nc1c[nH]c([S])n1 | 61.3 |
| C-N | CSc1nc([NH])c[nH]1 + C[C]=O | 81.0 |
| N-H | CSC1=NC(NC(C)=O)=C[N]1 + [H] | 81.9 |
| C-C | CSc1nc(N[C]=O)c[nH]1 + [CH3] | 89.3 |
| C-S | C[S] + CC(=O)Nc1c[nH][c]n1 | 92.1 |
| N-H | CSc1nc([N]C(C)=O)c[nH]1 + [H] | 93.7 |
| C-H | [CH2]Sc1nc(NC(C)=O)c[nH]1 + [H] | 95.4 |
| C-H | [CH2]C(=O)Nc1c[nH]c(SC)n1 + [H] | 97.6 |
| C-H | CSc1nc(NC(C)=O)[c][nH]1 + [H] | 116.5 |
| C-N | CSc1n[c]c[nH]1 + CC([NH])=O | 118.1 |

## CCC1CCC(C)(C(O)[N+](=O)[O-])CC1

| bond | radicals formed | enthalpy of homolysis (kcal/mol) |
| --- | --- | --- |
| C-C | CCC1CC[C](C)CC1 + O=[N+]([O-])[CH]O | 76.4 |
| C-H | CCC1CCC(C)([C](O)[N+](=O)[O-])CC1 + [H] | 85.8 |
| C-C | CCC1CC[C](C(O)[N+](=O)[O-])CC1 + [CH3] | 85.8 |
| C-C | [CH2]C + CC1(C(O)[N+](=O)[O-])CC[CH]CC1 | 88.0 |
| C-C | [CH3] + [CH2]C1CCC(C)(C(O)[N+](=O)[O-])CC1 | 89.2 |
| C-O | CCC1CCC(C)([CH][N+](=O)[O-])CC1 + [OH] | 95.3 |
| C-H | CC[C]1CCC(C)(C(O)[N+](=O)[O-])CC1 + [H] | 97.3 |
| C-H | CCC1[CH]CC(C)(C(O)[N+](=O)[O-])CC1 + [H] | 98.6 |
| C-H | CCC1C[CH]C(C)(C(O)[N+](=O)[O-])CC1 + [H] | 98.7 |
| C-H | C[CH]C1CCC(C)(C(O)[N+](=O)[O-])CC1 + [H] | 99.0 |
| C-H | [CH2]C1(C(O)[N+](=O)[O-])CCC(CC)CC1 + [H] | 100.9 |
| C-H | [CH2]CC1CCC(C)(C(O)[N+](=O)[O-])CC1 + [H] | 101.2 |
| O-H | CCC1CCC(C)(C([O])[N+](=O)[O-])CC1 + [H] | 106.4 |

## O=C1NCC1C1CC1

| bond | radicals formed | enthalpy of homolysis (kcal/mol) |
| --- | --- | --- |
| C-H | O=C1NC[C]1C1CC1 + [H] | 94.6 |
| C-H | O=C1N[CH]C1C1CC1 + [H] | 98.8 |
| C-C | O=C1[CH]CN1 + [CH]1CC1 | 100.3 |
| C-H | O=C1NCC1[C]1CC1 + [H] | 105.2 |
| N-H | O=C1[N]CC1C1CC1 + [H] | 108.4 |
| C-H | O=C1NCC1C1[CH]C1 + [H] | 109.0 |

## CC#CC1=CC(NC(C)=O)C1

| bond | radicals formed | enthalpy of homolysis (kcal/mol) |
| --- | --- | --- |
| C-H | CC#CC1=C[C](NC(C)=O)C1 + [H] | 82.3 |
| C-N | CC#CC1=C[CH]C1 + CC([NH])=O | 83.3 |
| C-H | [CH2]C#CC1=CC(NC(C)=O)C1 + [H] | 87.7 |
| C-C | CC#CC1=CC(N[C]=O)C1 + [CH3] | 88.0 |
| C-H | CC#CC1=CC(NC(C)=O)[CH]1 + [H] | 92.4 |
| C-N | CC#CC1=CC([NH])C1 + C[C]=O | 95.9 |
| C-H | [CH2]C(=O)NC1C=C(C#CC)C1 + [H] | 98.3 |
| N-H | CC#CC1=CC([N]C(C)=O)C1 + [H] | 107.2 |
| C-H | CC#CC1=[C]C(NC(C)=O)C1 + [H] | 112.2 |
| C-C | [CH3] + [C]#CC1=CC(NC(C)=O)C1 | 123.9 |
| C-C | [C]#CC + CC(=O)NC1C=[C]C1 | 141.1 |